Calculated proton affinities (gas phase, 298.15 K, machine-learned potential, ±0.5 kcal/mol):

**CC(=O)NC1=CCCC1**

ion formed	atom	proton affinity (kcal/mol)
CC(=[OH+])NC1=CCCC1	O	214.6

**COCC(C)C=O**

ion formed	atom	proton affinity (kcal/mol)
C[OH+]CC(C)C=O	O	205.7
COCC(C)C=[OH+]	O	204.9